**Geometry (computed, gas phase, Å, at the energy minimum)**

36
C12H13FN4O3S3
O 0.099 3.552 -0.267
C 1.700 -1.789 -0.662
H 0.723 4.219 3.111
N 3.288 -3.733 -0.654
H 1.713 -3.489 -2.622
N 1.156 -2.685 -2.855
O 2.182 -4.519 -1.023
C 1.386 -0.880 0.331
C 1.012 3.788 2.156
H -2.700 0.002 3.114
C -1.694 3.539 1.626
H 1.952 4.218 1.813
C 0.221 -2.846 -3.951
H -4.436 -0.221 2.819
C -1.377 1.301 0.673
N -0.270 0.795 1.124
C 0.214 -0.132 0.224
C 0.829 -1.894 -1.798
F -2.367 4.404 2.382
H 0.666 -3.522 -4.675
S -1.957 0.694 -0.858
N -0.291 -1.176 -1.911
S -3.757 1.858 1.993
C -0.562 -0.335 -0.921
H 2.556 -5.403 -1.021
H -0.739 -3.245 -3.618
C 2.985 -2.498 -0.516
H 1.060 2.703 2.194
O -0.368 5.653 0.978
S -0.193 4.236 0.953
H 2.042 -0.749 1.182
C -3.497 0.115 2.385
C -2.160 2.300 1.413
H -3.285 -0.466 1.492
H 0.036 -1.887 -4.426
H 3.832 -1.908 -0.187
SMILES: CNc1nc2sc(/C(SC)=C(/F)S(C)(=O)=O)nc2cc1/C=N\O

36
C12H13FN4O3S3
N -0.244 -2.080 1.610
O 2.550 -0.458 6.287
H 2.160 0.759 4.348
C -0.198 -4.087 3.432
H 1.923 2.066 -2.011
H 1.904 3.606 -2.898
H 1.442 1.394 2.221
C 1.479 2.606 -2.843
C -0.780 1.139 -2.424
C 0.980 0.430 2.054
F -1.907 -0.668 -3.369
S -0.286 2.827 -2.553
H 0.217 -4.563 2.546
C -1.409 0.566 -3.465
H -1.271 -3.979 3.281
H 2.575 -1.150 6.952
N 0.426 -2.805 3.671
H -3.651 2.163 -4.551
H -2.286 3.331 -4.404
S -1.028 -1.207 -0.835
H 1.629 2.091 -3.788
S -1.593 1.206 -5.140
O -0.326 1.712 -5.565
H -2.915 2.867 -6.017
C 0.395 -1.820 2.756
O -2.233 0.154 -5.861
C -0.263 -1.100 0.712
C 1.030 -0.552 3.025
C -2.734 2.540 -4.995
H -0.017 -4.717 4.298
H 0.899 -2.611 4.539
C 1.722 -0.233 4.262
N 0.168 1.018 -0.210
N 1.837 -1.052 5.241
C -0.512 0.443 -1.161
C 0.318 0.165 0.854
SMILES: CNc1nc2sc(/C(SC)=C(\F)S(C)(=O)=O)nc2cc1/C=N/O

29
C10H10N6O2S
C 2.415 0.534 -0.393
H 3.538 2.294 -2.105
C 1.709 -0.334 0.431
N 3.016 1.499 0.363
H -1.248 -1.841 -1.960
C -2.584 -0.129 1.143
H -5.351 1.121 1.978
H 1.487 -0.253 2.544
H 3.486 1.159 -3.459
H -3.649 -1.075 -1.985
N 1.888 0.152 1.716
H 2.980 1.808 2.469
O 1.099 -2.092 -1.280
H -3.114 0.859 3.109
C -3.341 0.523 2.114
N -1.295 -0.549 1.157
S 0.778 -1.711 0.068
C 3.598 1.246 -2.382
C -1.703 -1.350 -1.114
C -3.007 -0.932 -1.128
H 2.273 -0.376 -2.156
O 0.886 -2.640 1.152
C -0.913 -1.133 0.051
C 2.669 1.235 1.612
N 2.515 0.514 -1.752
N -4.688 0.210 0.305
C -3.473 -0.297 0.042
H 4.582 0.872 -2.091
N -4.552 0.685 1.552
SMILES: CNc1nc[nH]c1S(=O)(=O)c1ccc2n[nH]cc2n1